**Heats of reaction (computed, isolated molecules, 298.15 K, from a machine-learned potential, ±0.03 eV)**

reaction: type | ΔH (eV) | ΔG (eV)
CSCNC1CCC(Cl)O1 + hydrogen chloride (Cl) ⇌ CSCNC1CCCO1 + chlorine (ClCl): reverse of the chlorination of a saturated carbon | 1.505 | 1.454
CS(=O)CNC1CCCO1 + water (O) ⇌ CSCNC1CCCO1 + hydrogen peroxide (OO): reverse of the oxidation of the sulfur atom with hydrogen peroxide | 2.271 | 2.186
ClCSCNC1CCCO1 + hydrogen chloride (Cl) ⇌ CSCNC1CCCO1 + chlorine (ClCl): reverse of the chlorination of a saturated carbon | 1.217 | 1.163
Cc1nc(SCCl)cs1 + hydrogen chloride (Cl) ⇌ CSc1csc(C)n1 + chlorine (ClCl): reverse of the chlorination of a saturated carbon | 1.187 | 1.144
CSc1nc(C)sc1[N+](=O)[O-] + water (O) ⇌ CSc1csc(C)n1 + nitric acid (O[N+](=O)[O-]): reverse of the nitration of the aromatic ring with nitric acid | 1.156 | 1.071
CSc1csc(CCl)n1 + hydrogen chloride (Cl) ⇌ CSc1csc(C)n1 + chlorine (ClCl): reverse of the chlorination of a saturated carbon | 1.088 | 1.043
CSc1nc(C)sc1Cl + hydrogen chloride (Cl) ⇌ CSc1csc(C)n1 + chlorine (ClCl): reverse of the chlorination of the aromatic ring | 1.072 | 1.049
CC#CCCC[SiH3] ⇌ CC#CC=CC[SiH3] + hydrogen ([H][H]): reverse of the hydrogenation of the C=C bond | 1.043 | 0.676
CC#CC(Br)CC[SiH3] ⇌ CC#CC=CC[SiH3] + hydrogen bromide (Br): reverse of the addition of hydrogen bromide to the C=C bond | 0.459 | 0.001
[SiH3]CC=CC#CCCl + hydrogen chloride (Cl) ⇌ CC#CC=CC[SiH3] + chlorine (ClCl): reverse of the chlorination of a saturated carbon | 1.059 | 1.016
CC#CC(O)CC[SiH3] ⇌ CC#CC=CC[SiH3] + water (O): reverse of the addition of water to the C=C bond | 0.164 | -0.307
NC=Cc1cc(Cl)co1 + hydrogen chloride (Cl) ⇌ NC=Cc1ccco1 + chlorine (ClCl): reverse of the chlorination of the aromatic ring | 1.144 | 1.127
NC(Br)Cc1ccco1 ⇌ NC=Cc1ccco1 + hydrogen bromide (Br): reverse of the addition of hydrogen bromide to the C=C bond | 0.533 | 0.070
NC=Cc1occc1[N+](=O)[O-] + water (O) ⇌ NC=Cc1ccco1 + nitric acid (O[N+](=O)[O-]): reverse of the nitration of the aromatic ring with nitric acid | 1.300 | 1.243
NCCc1ccco1 ⇌ NC=Cc1ccco1 + hydrogen ([H][H]): reverse of the hydrogenation of the C=C bond | 0.834 | 0.477